Electron affinities of radicals (computed, isolated molecules, 298.15 K, ±0.02 eV)

radical: anion | electron affinity (eV)
N#C[CH]c1cnn[nH]1: N#C[CH-]c1cnn[nH]1 | 2.408
N#CCC1=CN=N[N]1: N#CCc1cnn[n-]1 | 3.953